## Deprotonation enthalpies of CC(=O)NC1CC=CCC1 (calculated, gas phase, 298.15 K, ±0.02 eV)

ion formed: atom, deprotonation enthalpy (eV)
CC(=O)[N-]C1CC=CCC1: N, 15.521
[CH2-]C(=O)NC1CC=CCC1: C, 16.301